## Isomers (calculated, isolated molecules, 298.15 K, machine-learned potential, ±0.011 eV)

### C4H7NO3

| isomer | enthalpy above the lowest of these (eV) |
| --- | --- |
| O=C(O)C/N=C\CO | 0.162 |
| O=C(O)C/N=C/CO | 0.000 |

### C12H11ClO2

| isomer | enthalpy above the lowest of these (eV) |
| --- | --- |
| C=CO[C@H](C=O)/C=C\c1ccc(Cl)cc1 | 0.051 |
| C=CO[C@H](C=O)/C=C/c1ccc(Cl)cc1 | 0.000 |

### C12H14O2

| isomer | enthalpy above the lowest of these (eV) |
| --- | --- |
| CO/C=C\[C@H](C=O)c1ccc(C)cc1 | 0.034 |
| CO/C=C/[C@H](C=O)c1ccc(C)cc1 | 0.000 |

### C2H3ClF2

| isomer | enthalpy above the lowest of these (eV) |
| --- | --- |
| FC[C@H](F)Cl | 0.312 |
| FC(F)CCl | 0.000 |

### C6H5N

| isomer | enthalpy above the lowest of these (eV) |
| --- | --- |
| C#CC/C=C\C#N | 0.035 |
| C#CC/C=C/C#N | 0.000 |

### C10H15F2NO6

| isomer | enthalpy above the lowest of these (eV) |
| --- | --- |
| CC(=O)OCC[C@H]1N[C@@](C(=O)OCO)(C(F)F)CO1 | 0.029 |
| CC(=O)OCC[C@H]1N[C@](C(=O)OCO)(C(F)F)CO1 | 0.000 |